Calculated positions (nm), relaxed positions (nm), forces (kJ/mol/nm, ±9) and work on the way back, half of force times distance (kJ/mol), a distorted molecule. Atoms in the order of the SMILES, hydrogens last

O=C(O)[C@H](NOC(F)(F)F)C1CC1

{"atoms": ["O", "C", "O", "C", "N", "O", "C", "F", "F", "F", "C", "C", "C", "H", "H", "H", "H", "H", "H", "H", "H"],
 "positions": [[-0.1608, -0.2361, 0.0423], [-0.1472, -0.1462, -0.0231], [-0.2465, -0.0836, -0.0871], [-0.0094, -0.0734, -0.0391], [0.0751, -0.1037, 0.0765], [0.0103, -0.0459, 0.1926], [0.1156, 0.0194, 0.2541], [0.2046, -0.0506, 0.2907], [0.1633, 0.1273, 0.1868], [0.0499, 0.0762, 0.3637], [-0.0229, 0.0688, -0.0667], [-0.0258, 0.1218, -0.2076], [0.0933, 0.1331, -0.1339], [-0.3165, -0.1505, -0.0806], [0.036, -0.1176, -0.121], [0.0656, -0.1997, 0.0988], [-0.0786, 0.1261, 0.0098], [-0.0978, 0.2031, -0.2267], [-0.0315, 0.0448, -0.2892], [0.1832, 0.0813, -0.146], [0.121, 0.245, -0.098]],
 "relaxed_positions": [[-0.1573, -0.247, 0.0462], [-0.1443, -0.148, -0.0208], [-0.2439, -0.0933, -0.0919], [-0.0111, -0.0757, -0.0384], [0.0779, -0.1047, 0.0735], [0.0174, -0.0431, 0.1897], [0.1133, 0.024, 0.2579], [0.2113, -0.0557, 0.2992], [0.1685, 0.122, 0.1874], [0.0539, 0.0766, 0.3638], [-0.023, 0.0713, -0.0659], [-0.0316, 0.1175, -0.2084], [0.094, 0.1404, -0.1292], [-0.3216, -0.1489, -0.0768], [0.0371, -0.1234, -0.1244], [0.0674, -0.2036, 0.0952], [-0.0797, 0.1273, 0.0069], [-0.0951, 0.202, -0.2297], [-0.0298, 0.042, -0.2857], [0.1804, 0.0798, -0.152], [0.1163, 0.2407, -0.0964]],
 "forces": [[-1067.0, -7127.0, 4600.0], [2465.0, 7145.0, -3630.0], [-577.0, -447.0, -654.0], [-1700.0, -679.0, 1439.0], [-290.0, 778.0, -571.0], [1414.0, 591.0, -425.0], [-7096.0, 5788.0, -294.0], [5353.0, -4112.0, 1950.0], [-233.0, -1022.0, -69.0], [885.0, -591.0, -705.0], [-309.0, 1623.0, 783.0], [-3110.0, -1745.0, -2698.0], [2102.0, 5103.0, 2921.0], [-376.0, 500.0, -85.0], [1065.0, -1056.0, -1565.0], [-77.0, -1276.0, -107.0], [481.0, -308.0, -642.0], [865.0, -230.0, 183.0], [43.0, 737.0, 838.0], [843.0, -1041.0, -605.0], [-681.0, -2633.0, -665.0]],
 "work": [[45.9], [-7.0], [3.0], [2.7], [0.1], [6.5], [20.9], [36.7], [2.1], [1.6], [2.4], [13.8], [26.2], [1.2], [6.3], [2.6], [0.5], [1.0], [0.5], [1.4], [6.7]]}

Sum of the work: 175.1 kJ/mol. Energy above the relaxed shape: 167.3 kJ/mol